Torsional energies (computed, isolated molecules, the rest relaxed at each angle, atoms numbered as in the SMILES, hydrogens last, ±0.1 kcal/mol):

**CC(=S)c1ccco1**

C1-C2-C4-C5 angle (degrees),relative energy (kcal/mol)
0,1.1
30,2.6
60,6.5
90,9.8
120,5.1
150,1.3
180,0.0
210,1.3
240,5.1
270,9.8
300,6.5
330,2.6

**CCc1cc[nH]n1**

C1-C2-C3-C4 angle (degrees),relative energy (kcal/mol)
0,0.5
30,0.3
60,0.0
90,0.1
120,0.3
150,0.3
180,0.3
210,0.3
240,0.3
270,0.1
300,0.0
330,0.3

**O=C1C=CC=C[C@@H]1S**

C6-C7-S8-H14 angle (degrees),relative energy (kcal/mol)
0,2.0
30,2.1
60,2.5
90,3.3
120,2.9
150,1.2
180,0.0
210,1.4
240,3.2
270,2.1
300,0.8
330,1.1

**ClC[C@@H]1CC=CCC1**

Cl1-C2-C3-C4 angle (degrees),relative energy (kcal/mol)
0,5.5
30,3.5
60,0.3
90,2.1
120,5.3
150,3.4
180,0.1
210,1.2
240,3.7
270,1.9
300,0.0
330,2.4